Conformers, computed (isolated molecules, atoms numbered as in the SMILES, hydrogens last, from a machine-learned potential, ±0.4 kJ/mol):

COC[C@@H]1N[C@H]1C(C)=O

conformer: shape, energy above the lowest (kJ/mol)
- 1: C1-O2-C3-C4 179°; O2-C3-C4-N5 33°; N5-C6-C7-C8 14°, 0.00
- 2: C1-O2-C3-C4 179°; O2-C3-C4-N5 34°; N5-C6-C7-C8 25°, 0.61
- 3: C1-O2-C3-C4 -69°; O2-C3-C4-N5 166°; N5-C6-C7-C8 13°, 6.70
- 4: C1-O2-C3-C4 -69°; O2-C3-C4-N5 166°; N5-C6-C7-C8 29°, 7.52

COC[C@@H]1N[C@H]1C(F)(F)F

- 1: C1-O2-C3-C4 -180°; O2-C3-C4-N5 36°; N5-C6-C7-F8 -78°, 0.00
- 2: C1-O2-C3-C4 177°; O2-C3-C4-N5 155°; N5-C6-C7-F8 39°, 5.24
- 3: C1-O2-C3-C4 73°; O2-C3-C4-N5 -93°; N5-C6-C7-F8 -82°, 6.22
- 4: C1-O2-C3-C4 -94°; O2-C3-C4-N5 44°; N5-C6-C7-F8 -81°, 7.91

COC[C@@H]1N[C@@H]1C1CC1

- 1: C1-O2-C3-C4 179°; O2-C3-C4-N5 155°; N5-C6-C7-C8 -4°, 0.00
- 2: C1-O2-C3-C4 -72°; O2-C3-C4-N5 171°; N5-C6-C7-C8 -9°, 1.60
- 3: C1-O2-C3-C4 178°; O2-C3-C4-N5 -92°; N5-C6-C7-C8 -8°, 1.79
- 4: C1-O2-C3-C4 72°; O2-C3-C4-N5 -94°; N5-C6-C7-C8 -7°, 1.97
- 5: C1-O2-C3-C4 -71°; O2-C3-C4-N5 169°; N5-C6-C7-C8 108°, 5.18

COC[C@@H]1N[C@H]1C1CC1

- 1: C1-O2-C3-C4 -180°; O2-C3-C4-N5 38°; N5-C6-C7-C8 20°, 0.00
- 2: C1-O2-C3-C4 65°; O2-C3-C4-N5 -88°; N5-C6-C7-C8 19°, 4.70
- 3: C1-O2-C3-C4 176°; O2-C3-C4-N5 160°; N5-C6-C7-C8 19°, 5.75
- 4: C1-O2-C3-C4 74°; O2-C3-C4-N5 -93°; N5-C6-C7-C8 130°, 7.74

COC[C@@H]1N[C@@H]1CCl

- 1: C1-O2-C3-C4 178°; O2-C3-C4-N5 21°; N5-C6-C7-Cl8 -152°; hydrogen bond N5-H···O2 2.24 Å, 0.00
- 2: C1-O2-C3-C4 -81°; O2-C3-C4-N5 -3°; N5-C6-C7-Cl8 -158°; hydrogen bond N5-H···O2 2.24 Å, 4.05
- 3: C1-O2-C3-C4 174°; O2-C3-C4-N5 145°; N5-C6-C7-Cl8 72°, 5.98
- 4: C1-O2-C3-C4 -176°; O2-C3-C4-N5 -73°; N5-C6-C7-Cl8 -150°, 6.48
- 5: C1-O2-C3-C4 67°; O2-C3-C4-N5 -91°; N5-C6-C7-Cl8 -154°, 7.49

COC[C@@H]1N[C@H]1CCl

- 1: C1-O2-C3-C4 180°; O2-C3-C4-N5 37°; N5-C6-C7-Cl8 154°, 0.00
- 2: C1-O2-C3-C4 179°; O2-C3-C4-N5 37°; N5-C6-C7-Cl8 -85°, 3.00
- 3: C1-O2-C3-C4 66°; O2-C3-C4-N5 -89°; N5-C6-C7-Cl8 155°, 6.69
- 4: C1-O2-C3-C4 179°; O2-C3-C4-N5 156°; N5-C6-C7-Cl8 -74°, 7.24
- 5: C1-O2-C3-C4 -178°; O2-C3-C4-N5 -78°; N5-C6-C7-Cl8 -86°, 8.02